## Conformers of CSC[C@H](CC=O)[C@H]1CO1 (calculated, gas phase, atoms numbered as in the SMILES, hydrogens last, machine-learned potential, ±0.4 kJ/mol)

conformer	shape	relative energy (kJ/mol)
1	C1-S2-C3-C4 -70°; S2-C3-C4-C5 -65°; C3-C4-C5-C6 163°; C4-C5-C6-O7 -9°; C3-C4-C8-C9 -139°	0.00
2	C1-S2-C3-C4 -70°; S2-C3-C4-C5 -52°; C3-C4-C5-C6 85°; C4-C5-C6-O7 38°; C3-C4-C8-C9 94°	1.77
3	C1-S2-C3-C4 94°; S2-C3-C4-C5 64°; C3-C4-C5-C6 71°; C4-C5-C6-O7 4°; C3-C4-C8-C9 -134°	2.54
4	C1-S2-C3-C4 177°; S2-C3-C4-C5 53°; C3-C4-C5-C6 63°; C4-C5-C6-O7 10°; C3-C4-C8-C9 -140°	5.82
5	C1-S2-C3-C4 179°; S2-C3-C4-C5 -56°; C3-C4-C5-C6 -57°; C4-C5-C6-O7 -10°; C3-C4-C8-C9 -145°	6.56